Electron affinities of radicals, calculated (gas phase, 298.15 K, from a machine-learned potential, ±0.019 eV)

radical	anion	electron affinity (eV)
[CH2]C(=O)OCCS	[CH2-]C(=O)OCCS	1.996
CC(=O)OCC[S]	CC(=O)OCC[S-]	2.278
[O]CCC(F)Cl	[O-]CCC(F)Cl	2.340
[C]#Cc1cnon1	[C-]#Cc1cnon1	3.936
COC(=O)C=C[O]	COC(=O)C=C[O-]	2.852
CC([O])CCC(C)(C)C	CC([O-])CCC(C)(C)C	2.049
C[N]CC(N)=O	C[N-]CC(N)=O	1.287
CN[CH]C(N)=O	CN[CH-]C(N)=O	1.047
CNCC([NH])=O	CNCC([NH-])=O	2.999
[NH]C(=O)C1CCCOC1	[NH-]C(=O)C1CCCOC1	3.006
NC(=O)[C]1CCCOC1	NC(=O)[C-]1CCCOC1	1.582
[C]#CCPCC(=C)C	[C-]#CCPCC(=C)C	3.123
COCCC=N[O]	COCCC=N[O-]	1.596
C=COC(=O)[CH]P(C)C	C=COC(=O)[CH-]P(C)C	2.368